Geometry, calculated (gas phase, Å, at the energy minimum)

C[C@H](c1ccccc1)c1nnc2ccccc2n1, C15H13N3

31
C[C@H](c1ccccc1)c1nnc2ccccc2n1 C15H13N3
C -1.36 -1.08 3.95
C 0.87 -1.63 0.29
H 0.29 4.65 -3.58
H -3.06 -0.76 2.67
H -0.70 -2.57 -0.86
H 1.90 -1.84 0.57
C 0.04 1.15 -1.93
C -0.91 1.55 -2.89
H -1.70 0.86 -3.15
H -1.53 3.11 -4.20
N -0.04 -0.06 -1.34
C -2.00 -0.98 2.72
H 0.92 -2.92 -1.44
C -0.00 -1.36 3.99
C 0.90 -0.33 -0.46
C 0.24 3.68 -3.11
H 1.99 3.96 -1.88
N 1.94 0.51 -0.11
H -1.92 -0.95 4.86
C 0.08 -1.43 1.58
C 1.08 2.04 -1.58
C 1.17 3.31 -2.18
C -0.81 2.79 -3.47
N 2.02 1.67 -0.66
H 1.78 -1.74 2.85
H 0.33 -3.70 0.03
C -1.28 -1.15 1.54
H -1.78 -1.05 0.58
H 0.50 -1.44 4.95
C 0.72 -1.53 2.81
C 0.32 -2.78 -0.55

Rotational constants (GHz): 0.924, 0.238, 0.236

C1CC[C@H]2[C@H](C1)C[C@@H]1CCNC[C@@H]12, C12H21N

34
C1CC[C@H]2[C@H](C1)C[C@@H]1CCNC[C@@H]12 C12H21N
H 0.04 -0.09 -4.22
C 0.16 -0.55 -0.96
H -0.98 0.78 0.27
H -0.80 -1.75 3.29
C -1.75 -1.16 0.71
H -3.08 -1.44 2.40
H -2.73 0.23 2.01
H 2.35 0.76 -3.60
H -1.06 0.81 -2.12
C -1.18 -0.73 3.14
C -2.28 -0.76 2.09
H 2.49 1.97 -1.57
H -1.39 -2.20 0.73
C -0.60 -0.25 0.32
H -1.29 -0.89 -2.53
H -1.59 -0.41 4.10
H 0.86 -1.31 1.46
H 2.33 -0.47 -1.07
C 1.60 0.56 0.71
H 1.03 1.92 -3.72
H 0.75 2.10 -1.40
C 1.39 1.04 -3.17
H 0.36 -1.63 -1.01
H 0.78 0.14 3.48
C -0.01 0.17 2.73
H 1.37 1.62 0.85
C 1.56 1.42 -1.70
N 0.48 -0.10 -3.31
H 2.59 0.38 1.13
C 1.52 0.20 -0.79
H -0.35 1.20 2.66
C -0.53 -0.15 -2.26
H -2.55 -1.12 -0.03
C 0.51 -0.27 1.37

Rotational constants (GHz): 1.768, 0.517, 0.428

CNCC[C@H]1C[C@H](C#N)[C@]2(Cl)[C@@H](NS[C@H]2OC)[C@H]1C, C13H22ClN3OS

41
CNCC[C@H]1C[C@H](C#N)[C@]2(Cl)[C@@H](NS[C@H]2OC)[C@H]1C C13H22ClN3OS
H -2.33 -0.42 1.68
C -1.09 1.22 1.15
H 0.35 2.59 -1.22
C 1.01 -0.83 0.99
S 1.67 0.81 -1.57
C 2.57 0.91 0.01
H -2.26 2.02 -0.49
C 4.27 2.42 -0.50
H 4.62 3.41 -0.22
H -2.63 -0.21 -0.72
C 0.27 1.58 0.55
H -0.52 -2.13 1.74
C 1.42 0.65 1.00
H -1.21 -2.84 -0.23
H -3.13 -3.51 -1.61
H -0.20 -0.75 2.77
N -2.75 -2.58 -1.68
H -0.99 1.44 2.22
H -0.95 -0.53 -1.03
N 0.28 1.62 -0.94
H 0.88 -1.12 -0.05
Cl 1.91 1.10 2.66
H -0.89 -3.12 -2.61
N 2.92 -2.37 1.91
C 2.08 -1.68 1.52
H -1.95 3.17 0.80
O 3.11 2.17 0.26
H 5.05 1.68 -0.27
H -2.30 -2.95 -3.68
H -1.53 -1.52 -3.01
H 3.33 0.12 0.04
C -2.17 2.13 0.59
H 0.54 2.58 0.91
C -0.31 -1.07 1.73
C -2.12 -2.24 -0.41
C -1.77 -0.76 -0.35
H 4.05 2.40 -1.57
C -1.81 -2.55 -2.80
H -3.14 1.89 1.03
H -2.82 -2.47 0.39
C -1.44 -0.27 1.06

Rotational constants (GHz): 0.438, 0.235, 0.226

CNCC[C@H]1C[C@H](C#N)[C@]2(Cl)[C@@H](NS[C@H]2OC)[C@@H]1C, C13H22ClN3OS

41
CNCC[C@H]1C[C@H](C#N)[C@]2(Cl)[C@@H](NS[C@H]2OC)[C@@H]1C C13H22ClN3OS
Cl -2.30 2.41 -0.12
C 0.97 0.53 -0.78
O -1.31 2.77 2.49
S 0.65 0.96 2.51
H -0.14 0.82 -2.57
C -2.79 -0.52 0.73
C 0.61 -1.17 -2.65
H -0.36 -3.26 -1.21
N 0.43 -2.79 -0.77
C -1.09 1.30 0.60
H 1.12 2.89 1.49
H 2.90 1.48 -0.64
H 2.81 0.27 -1.92
C 2.26 1.05 -1.41
N -3.82 -0.83 1.13
H -1.62 -1.40 -1.49
H -0.61 2.63 4.44
H -0.18 -1.62 -3.25
H -1.69 3.99 4.05
H 1.21 -0.28 -0.09
C -1.47 -0.14 0.22
C 1.13 -3.75 0.06
H -1.77 0.77 2.62
H 1.62 -4.55 -0.51
H -2.16 0.24 -1.77
N 1.22 1.92 1.21
C 1.29 -2.24 -1.81
H 0.28 2.56 -0.53
C -1.50 2.94 3.88
H 1.91 -3.23 0.63
H 1.67 -3.03 -2.48
C -1.39 -0.36 -1.29
H -0.74 -0.81 0.70
C -1.07 1.45 2.14
H 0.44 -4.20 0.77
H 1.35 -0.79 -3.36
C 0.00 0.01 -1.86
H -2.36 2.35 4.22
C 0.34 1.64 0.06
H 2.16 -1.82 -1.31
H 2.03 1.83 -2.14

Rotational constants (GHz): 0.457, 0.244, 0.228

CNCC[C@H]1C[C@H](C#N)[C@@]2(Cl)[C@H](OC)SN[C@@H]2[C@H]1C, C13H22ClN3OS

41
CNCC[C@H]1C[C@H](C#N)[C@@]2(Cl)[C@H](OC)SN[C@@H]2[C@H]1C C13H22ClN3OS
H 1.24 0.61 -0.43
C 1.01 -0.80 1.17
H -0.81 -0.95 2.28
H -1.18 -2.38 0.38
H -2.36 -1.07 0.33
C 1.44 -0.45 -0.24
C -1.16 1.49 2.72
H -1.33 3.29 3.64
Cl 0.98 -2.98 -1.14
H -2.93 2.99 1.21
C 1.28 -0.77 -2.66
N -1.47 2.91 2.71
C 0.67 -1.22 -1.33
H -0.10 1.59 0.87
H -3.58 2.62 2.81
H -1.97 0.90 3.16
H 3.09 -1.62 -0.38
H 0.96 -0.39 -5.21
H -3.03 4.26 2.42
S 3.03 -0.29 -2.20
O 1.16 -1.73 -3.64
H 1.16 -1.87 1.32
H -0.28 1.34 3.34
C -0.88 0.96 1.32
H 1.52 -0.30 3.21
H 2.62 -0.98 -4.91
C -2.82 3.21 2.27
N 2.86 -0.64 -0.52
C 1.56 -1.26 -4.91
H 1.75 1.03 2.08
C -1.29 -1.30 0.24
H -0.95 0.14 -1.32
C 1.84 -0.05 2.20
C -0.51 -0.53 1.31
H 0.78 0.16 -2.98
N -2.34 -2.11 -2.96
H 2.89 -0.30 2.10
C -1.65 -1.61 -2.19
H -1.78 1.12 0.71
H 1.40 -2.07 -5.61
C -0.83 -0.94 -1.17

Rotational constants (GHz): 0.485, 0.203, 0.180

CNCC[C@H]1C[C@H](C#N)[C@@]2(Cl)[C@@H](NS[C@H]2OC)[C@@H]1C, C13H22ClN3OS

41
CNCC[C@H]1C[C@H](C#N)[C@@]2(Cl)[C@@H](NS[C@H]2OC)[C@@H]1C C13H22ClN3OS
H -5.03 -0.81 0.17
C -0.12 -1.01 -1.76
H -5.29 -1.12 1.89
C -0.60 0.27 0.88
N -0.41 -2.13 -1.83
H -2.67 -1.38 0.63
H 1.04 -1.15 2.55
H 0.64 0.30 3.47
H -1.92 0.56 -0.81
H 2.27 0.07 2.85
C 3.35 -1.25 -3.55
C -1.63 0.71 1.92
C 1.22 -0.08 2.63
H -3.72 0.70 2.38
C 1.82 0.23 0.23
H 4.29 -1.43 -3.03
H 0.90 1.70 1.47
H -0.16 0.92 -2.53
C -3.07 0.39 1.56
H 3.22 1.60 0.72
H 1.80 -0.86 0.09
C -4.65 -1.36 1.04
N 3.20 0.60 0.53
C -0.93 0.87 -0.49
C 2.65 0.42 -2.07
H -1.41 0.22 2.87
H 3.50 -0.51 -4.34
H -3.40 0.97 0.68
H -0.93 1.96 -0.43
C 0.07 0.44 -1.58
C 0.84 0.62 1.33
O 2.36 -0.81 -2.64
Cl 1.55 2.62 -1.06
H -1.54 1.79 2.07
H -0.64 -0.82 0.79
H 2.99 -2.18 -3.98
N -3.27 -1.04 1.37
H 2.83 1.17 -2.84
S 4.10 0.36 -0.92
C 1.49 0.82 -1.15
H -4.75 -2.42 0.84

Rotational constants (GHz): 0.537, 0.210, 0.185